**Proton affinities, computed (gas phase, 298.15 K, ±0.02 eV)**

NCC1CNCOC1:

ion formed,atom,proton affinity (eV)
[NH3+]CC1CNCOC1,N,10.110
NCC1C[NH2+]COC1,N,10.098

N#CC1C=C1C(F)(F)F:

ion formed,atom,proton affinity (eV)
[NH+]#CC1C=C1C(F)(F)F,N,8.115

N#CCCBr:

ion formed,atom,proton affinity (eV)
[NH+]#CCCBr,N,8.082

NC1CCN(C2CC2)C1:

ion formed,atom,proton affinity (eV)
NC1CC[NH+](C2CC2)C1,N,10.238
[NH3+]C1CCN(C2CC2)C1,N,9.840

CSCNC[N+](=O)[O-]:

ion formed,atom,proton affinity (eV)
CSC[NH2+]C[N+](=O)[O-],N,8.829
C[SH+]CNC[N+](=O)[O-],S,8.610

NC(=O)c1ccc(S)o1:

ion formed,atom,proton affinity (eV)
NC(=[OH+])c1ccc(S)o1,O,9.263
NC(=O)c1ccc([SH2+])o1,S,7.767

CC1CCC(F)C1=O:

ion formed,atom,proton affinity (eV)
CC1CCC(F)C1=[OH+],O,8.426

CNC(=O)CP(C)(C)=O:

ion formed,atom,proton affinity (eV)
CNC(=O)CP(C)(C)=[OH+],O,9.795
CNC(=[OH+])CP(C)(C)=O,O,9.733